Distorted molecules: calculated positions (Å) and forces (kcal/mol/Å, ±0.2); atoms in the order of the SMILES, hydrogens last

## C#CCOC(=O)CON=O

Energy above the relaxed shape: 164.3 kcal/mol

{"atoms": ["C", "C", "C", "O", "C", "O", "C", "O", "N", "O", "H", "H", "H", "H", "H"],
 "positions": [[0.822, 2.085, 3.478], [0.843, 1.639, 2.128], [0.946, 1.103, 0.804], [0.01, 0.15, 0.557], [0.033, -0.255, -0.54], [1.032, -0.027, -1.408], [-0.914, -1.305, -0.882], [-0.699, -2.166, -1.989], [-1.201, -1.232, -3.218], [-1.084, -1.627, -4.107], [0.597, 2.592, 4.358], [0.866, 2.054, 0.154], [2.055, 0.775, 0.88], [-2.028, -0.762, -0.734], [-1.113, -2.322, 0.039]],
 "forces": [[10.7, -100.3, -274.7], [-30.7, 95.8, 286.4], [94.2, 87.1, 25.0], [-34.2, 70.6, 203.2], [146.0, -110.6, -314.2], [-104.2, -5.3, 79.7], [-111.8, -99.0, 61.0], [-2.9, 38.2, 23.2], [-89.4, 288.2, 586.4], [85.2, -276.9, -602.9], [-4.1, 13.7, 21.5], [3.2, -45.7, 6.4], [-41.5, -4.5, -31.2], [55.9, -33.9, -24.5], [23.6, 82.6, -45.3]]}

## CC(C)C[C@@H](O)[C@@H](O)CCl

Energy above the relaxed shape: 14.1 kcal/mol

{"atoms": ["C", "C", "C", "C", "C", "O", "C", "O", "C", "Cl", "H", "H", "H", "H", "H", "H", "H", "H", "H", "H", "H", "H", "H", "H", "H"],
 "positions": [[2.839, -0.658, 0.65], [1.415, -1.078, 0.308], [1.413, -2.009, -0.899], [0.555, 0.165, 0.082], [-0.905, -0.129, -0.189], [-1.443, -0.773, 0.954], [-1.726, 1.112, -0.529], [-3.042, 0.631, -0.743], [-1.696, 2.145, 0.579], [-2.799, 3.499, 0.18], [3.464, -1.526, 0.858], [3.288, -0.114, -0.184], [2.861, -0.007, 1.525], [0.995, -1.617, 1.16], [0.426, -2.418, -1.1], [2.09, -2.847, -0.734], [1.751, -1.48, -1.794], [0.962, 0.734, -0.761], [0.628, 0.8, 0.968], [-0.995, -0.787, -1.059], [-2.384, -0.885, 0.783], [-1.33, 1.56, -1.447], [-3.745, 1.543, -0.835], [-0.707, 2.576, 0.694], [-2.036, 1.72, 1.518]],
 "forces": [[0.0, -0.2, 0.3], [0.0, -0.6, -0.2], [0.5, 0.9, -0.2], [0.2, 0.5, 0.0], [-1.5, -0.7, 0.4], [0.5, -0.4, 0.4], [-4.4, 5.3, -1.6], [-71.4, 84.6, -10.4], [0.6, -0.2, 0.3], [0.0, -0.1, -0.1], [-0.1, 0.2, -0.1], [0.1, 0.0, -0.2], [-0.1, 0.0, 0.0], [0.0, 0.1, 0.0], [-0.5, -0.2, -0.1], [0.1, -0.2, 0.0], [0.0, -0.2, 0.4], [0.0, -0.1, -0.1], [0.0, 0.0, 0.0], [0.1, -0.2, -0.3], [-0.3, 0.1, 0.0], [0.6, -0.1, 0.1], [75.7, -89.2, 11.1], [0.2, 0.7, 0.2], [-0.1, 0.0, 0.0]]}